Computed enthalpies of isomers (gas phase, 298.15 K)

**C4H10ClNSi (±1.4 kJ/mol)**

isomer	ΔH relative to the lowest isomer listed (kJ/mol)
CN(/C=C/Cl)C[SiH3]	43.8
C/N=C(\[SiH3])CCCl	0.0

**C5H6F2O2 (±1.7 kJ/mol)**

isomer	ΔH relative to the lowest isomer listed (kJ/mol)
O=C(CF)CC(=O)CF	82.7
O=CCCC(=O)C(F)F	65.5
C=COC(=O)CC(F)F	47.9
CC(=O)CC(=O)C(F)F	46.9
O=C(/C=C\O)CC(F)F	30.9
O=C(/C=C(\O)F)CCF	30.2
CC(=O)/C=C(\O)C(F)F	29.7
O=C(F)CCC(=O)CF	0.0

**C11H14N8S (±1.3 kJ/mol)**

isomer	ΔH relative to the lowest isomer listed (kJ/mol)
c1cc([C@H](/N=N/[C@@H]2CCCSC2)c2nnc[nH]2)nnn1	0.1
c1cc([C@H](/N=N/[C@H]2CCCSC2)c2nnc[nH]2)nnn1	0.0

**C13H14O (±1 kJ/mol)**

isomer	ΔH relative to the lowest isomer listed (kJ/mol)
C=CC(=C)/C=C\c1ccc(OC)cc1	10.9
C=CC(=C)/C=C/c1ccc(OC)cc1	0.0

**C12H12FN (±1 kJ/mol)**

isomer	ΔH relative to the lowest isomer listed (kJ/mol)
N#CC[C@H]1CC[C@H]1c1ccc(F)cc1	6.0
N#CC[C@H]1CC[C@@H]1c1ccc(F)cc1	0.0

**C9H10BNO3S (±3 kJ/mol)**

isomer	ΔH relative to the lowest isomer listed (kJ/mol)
C[C@H]1c2cc(C#N)oc2SC[C@H]1B(O)O	8.9
CO[C@H](Sc1cccc(C#N)c1)B(O)O	0.0